Reaction enthalpies from bond strengths, calculated (isolated molecules, 298.15 K, bond dissociation enthalpies in kJ/mol, ±2 kJ/mol):

C=CCC(C)OOC + F (hydrogen fluoride) → C=CCC(C)F + COO (methyl hydroperoxide); broken C-O in C=CCC(C)OOC 295.1, F-H in F (hydrogen fluoride) 570.3; formed C-F in C=CCC(C)F 482.8, O-H in COO (methyl hydroperoxide) 357.1; ΔH 865.4 - 839.9 = 25.5 kJ/mol